Conformers (computed, gas phase, atoms numbered as in the SMILES, hydrogens last, ±0.4 kJ/mol)

C1C[C@H]2CSC[C@H]2CCO1

conformer: shape, relative energy (kJ/mol)
- 1: differs in other angles, 0.00
- 2: differs in other angles, 10.05

C1C[C@H]2CSC[C@@H]2CCO1

- 1: differs in other angles, 0.00
- 2: differs in other angles, 5.26
- 3: differs in other angles, 9.62
- 4: differs in other angles, 20.51

Cc1cc(CO)sc1OCNN[C@H](C)n1ncnn1

- 1: C3-C4-C5-O6 90°; C4-C5-O6-H26 51°; S7-C8-O9-C10 -92°; C8-O9-C10-N11 -169°; O9-C10-N11-N12 63°, 0.00
- 2: C3-C4-C5-O6 90°; C4-C5-O6-H26 49°; S7-C8-O9-C10 -87°; C8-O9-C10-N11 169°; O9-C10-N11-N12 -65°, 6.05
- 3: C3-C4-C5-O6 28°; C4-C5-O6-H26 57°; S7-C8-O9-C10 -60°; C8-O9-C10-N11 -54°; O9-C10-N11-N12 -60°, 15.04
- 4: C3-C4-C5-O6 -43°; C4-C5-O6-H26 -55°; S7-C8-O9-C10 101°; C8-O9-C10-N11 -64°; O9-C10-N11-N12 -62°, 17.36
- 5: C3-C4-C5-O6 91°; C4-C5-O6-H26 52°; S7-C8-O9-C10 -86°; C8-O9-C10-N11 168°; O9-C10-N11-N12 -65°, 19.62

Cc1ccc([C@H]2C[C@H]2/C=C\P(C)C)cc1

- 1: C4-C5-C6-C7 39°; C7-C8-C9-C10 -148°; C9-C10-P11-C12 -131°, 0.00
- 2: C4-C5-C6-C7 32°; C7-C8-C9-C10 -144°; C9-C10-P11-C12 -130°, 0.02
- 3: C4-C5-C6-C7 -141°; C7-C8-C9-C10 -156°; C9-C10-P11-C12 166°, 2.15
- 4: C4-C5-C6-C7 -141°; C7-C8-C9-C10 -158°; C9-C10-P11-C12 -79°, 2.53
- 5: C4-C5-C6-C7 -154°; C7-C8-C9-C10 -136°; C9-C10-P11-C12 -178°, 3.20

Cc1ccc([C@H]2C[C@@H]2/C=C/P(C)C)cc1

- 1: C4-C5-C6-C7 -145°; C7-C8-C9-C10 147°; C9-C10-P11-C12 -129°, 0.00
- 2: C4-C5-C6-C7 -32°; C7-C8-C9-C10 14°; C9-C10-P11-C12 -128°, 2.03
- 3: C4-C5-C6-C7 -123°; C7-C8-C9-C10 12°; C9-C10-P11-C12 -131°, 6.55
- 4: C4-C5-C6-C7 -137°; C7-C8-C9-C10 -62°; C9-C10-P11-C12 -129°, 6.94
- 5: C4-C5-C6-C7 46°; C7-C8-C9-C10 -96°; C9-C10-P11-C12 -19°, 9.01

Cc1ccc([C@H]2C[C@@H]2/C=C\P(C)C)cc1

- 1: C4-C5-C6-C7 -29°; C7-C8-C9-C10 167°; C9-C10-P11-C12 73°, 0.00
- 2: C4-C5-C6-C7 -28°; C7-C8-C9-C10 168°; C9-C10-P11-C12 174°, 0.04
- 3: C4-C5-C6-C7 -28°; C7-C8-C9-C10 168°; C9-C10-P11-C12 73°, 0.10
- 4: C4-C5-C6-C7 154°; C7-C8-C9-C10 169°; C9-C10-P11-C12 74°, 0.12
- 5: C4-C5-C6-C7 157°; C7-C8-C9-C10 169°; C9-C10-P11-C12 72°, 0.15